**Calculated conformers (isolated molecules, atoms numbered as in the SMILES, hydrogens last, from a machine-learned potential, ±0.004 eV)**

C#CCOC(=O)Cc1ccc(N)cc1

{"conformer": "1", "shape": "C2-C3-O4-C5 -180°; C3-O4-C5-O6 2°; O4-C5-C7-C8 84°; C5-C7-C8-C9 -94°; C10-C11-N12-H22 27°", "relative_energy_ev": 0.000}
{"conformer": "2", "shape": "C2-C3-O4-C5 -180°; C3-O4-C5-O6 3°; O4-C5-C7-C8 82°; C5-C7-C8-C9 90°; C10-C11-N12-H22 156°", "relative_energy_ev": 0.002}
{"conformer": "3", "shape": "C2-C3-O4-C5 178°; C3-O4-C5-O6 -2°; O4-C5-C7-C8 -85°; C5-C7-C8-C9 -86°; C10-C11-N12-H22 -156°", "relative_energy_ev": 0.002}
{"conformer": "4", "shape": "C2-C3-O4-C5 176°; C3-O4-C5-O6 3°; O4-C5-C7-C8 78°; C5-C7-C8-C9 87°; C10-C11-N12-H22 26°", "relative_energy_ev": 0.004}

CN1CCC[C@H](COC2CCCCC2)C[C@@]1(N)OC1CCSCC1

{"conformer": "1", "shape": "C5-C6-C7-O8 178°; C6-C7-O8-C9 170°; C7-O8-C9-C10 -169°; C15-C16-N17-H50 50°; C15-C16-O18-C19 -168°; O8 on C9 axial; O18 on C19 equatorial", "relative_energy_ev": 0.000}
{"conformer": "2", "shape": "C5-C6-C7-O8 62°; C6-C7-O8-C9 -172°; C7-O8-C9-C10 -66°; C15-C16-N17-H50 -79°; C15-C16-O18-C19 -70°", "relative_energy_ev": 0.087}
{"conformer": "3", "shape": "C5-C6-C7-O8 171°; C6-C7-O8-C9 171°; C7-O8-C9-C10 159°; C15-C16-N17-H50 169°; C15-C16-O18-C19 -58°", "relative_energy_ev": 0.278}
{"conformer": "4", "shape": "C5-C6-C7-O8 65°; C6-C7-O8-C9 -175°; C7-O8-C9-C10 -158°; C15-C16-N17-H50 -67°; C15-C16-O18-C19 -68°", "relative_energy_ev": 0.288}
{"conformer": "5", "shape": "C5-C6-C7-O8 60°; C6-C7-O8-C9 -173°; C7-O8-C9-C10 82°; C15-C16-N17-H50 -57°; C15-C16-O18-C19 -62°", "relative_energy_ev": 0.300}

CC(=O)O[C@H]1CC[C@@H](CC(=O)O)C1

{"conformer": "1", "shape": "C1-C2-O4-C5 -180°; C2-O4-C5-C6 170°; C7-C8-C9-C10 -68°; C8-C9-C10-O11 -12°; C9-C10-O12-H25 178°", "relative_energy_ev": 0.000}
{"conformer": "2", "shape": "C1-C2-O4-C5 -179°; C2-O4-C5-C6 169°; C7-C8-C9-C10 -67°; C8-C9-C10-O11 -12°; C9-C10-O12-H25 178°", "relative_energy_ev": 0.001}
{"conformer": "3", "shape": "C1-C2-O4-C5 -180°; C2-O4-C5-C6 168°; C7-C8-C9-C10 -175°; C8-C9-C10-O11 8°; C9-C10-O12-H25 -179°", "relative_energy_ev": 0.002}
{"conformer": "4", "shape": "C1-C2-O4-C5 180°; C2-O4-C5-C6 82°; C7-C8-C9-C10 -68°; C8-C9-C10-O11 -14°; C9-C10-O12-H25 178°", "relative_energy_ev": 0.009}
{"conformer": "5", "shape": "C1-C2-O4-C5 179°; C2-O4-C5-C6 76°; C7-C8-C9-C10 -178°; C8-C9-C10-O11 12°; C9-C10-O12-H25 -178°", "relative_energy_ev": 0.019}

CC(=O)/C=C/C=C/C(N)=O

{"conformer": "1", "shape": "C1-C2-C4-C5 180°; C4-C5-C6-C7 -180°; C6-C7-C8-N9 -180°; C7-C8-N9-H18 1°", "relative_energy_ev": 0.000}
{"conformer": "2", "shape": "C1-C2-C4-C5 0°; C4-C5-C6-C7 -180°; C6-C7-C8-N9 -180°; C7-C8-N9-H18 -1°", "relative_energy_ev": 0.005}
{"conformer": "3", "shape": "C1-C2-C4-C5 0°; C4-C5-C6-C7 179°; C6-C7-C8-N9 -23°; C7-C8-N9-H18 -173°", "relative_energy_ev": 0.061}
{"conformer": "4", "shape": "C1-C2-C4-C5 179°; C4-C5-C6-C7 180°; C6-C7-C8-N9 20°; C7-C8-N9-H18 24°", "relative_energy_ev": 0.080}

CC(=O)/C=C/C=C\C(N)=O

{"conformer": "1", "shape": "C1-C2-C4-C5 0°; C4-C5-C6-C7 180°; C6-C7-C8-N9 179°; C7-C8-N9-H18 180°", "relative_energy_ev": 0.000}
{"conformer": "2", "shape": "C1-C2-C4-C5 -178°; C4-C5-C6-C7 -180°; C6-C7-C8-N9 179°; C7-C8-N9-H18 -175°", "relative_energy_ev": 0.100}
{"conformer": "3", "shape": "C1-C2-C4-C5 -2°; C4-C5-C6-C7 176°; C6-C7-C8-N9 -44°; C7-C8-N9-H18 -21°", "relative_energy_ev": 0.121}
{"conformer": "4", "shape": "C1-C2-C4-C5 -178°; C4-C5-C6-C7 176°; C6-C7-C8-N9 -42°; C7-C8-N9-H18 -174°", "relative_energy_ev": 0.134}
{"conformer": "5", "shape": "C1-C2-C4-C5 4°; C4-C5-C6-C7 -37°; C6-C7-C8-N9 -49°; C7-C8-N9-H18 17°", "relative_energy_ev": 0.289}

CC(=O)/C=C\C=C/C(N)=O

{"conformer": "1", "shape": "C1-C2-C4-C5 179°; C4-C5-C6-C7 180°; C6-C7-C8-N9 179°; C7-C8-N9-H18 0°", "relative_energy_ev": 0.000}
{"conformer": "2", "shape": "C1-C2-C4-C5 -171°; C4-C5-C6-C7 -174°; C6-C7-C8-N9 46°; C7-C8-N9-H18 19°", "relative_energy_ev": 0.091}
{"conformer": "3", "shape": "C1-C2-C4-C5 -1°; C4-C5-C6-C7 180°; C6-C7-C8-N9 177°; C7-C8-N9-H18 -178°", "relative_energy_ev": 0.117}
{"conformer": "4", "shape": "C1-C2-C4-C5 -11°; C4-C5-C6-C7 178°; C6-C7-C8-N9 177°; C7-C8-N9-H18 -8°", "relative_energy_ev": 0.119}
{"conformer": "5", "shape": "C1-C2-C4-C5 -4°; C4-C5-C6-C7 169°; C6-C7-C8-N9 -41°; C7-C8-N9-H18 -171°", "relative_energy_ev": 0.193}